**Computed bonds broken and formed (gas phase, 298.15 K, bond dissociation enthalpies in kcal/mol, from a machine-learned potential, ±0.5 kcal/mol)**

NC1CCCCC(Br)C1 + hydrogen, [H][H] -> NC1CCCCCC1 + hydrogen bromide, Br: ΔH -10.1 kcal/mol
  broken: C-Br in NC1CCCCC(Br)C1 68.9, H-H in hydrogen, [H][H] 104.1
  formed: C-H in NC1CCCCCC1 95.9, Br-H in hydrogen bromide, Br 87.2